Distorted molecules: calculated positions (Å) and forces (eV/Å, ±0.009); atoms in the order of the SMILES, hydrogens last

C=C[C@@H]1C[C@@H]1/C=C\OC(F)(F)F:

Energy above the relaxed shape: 0.34 eV

atom x y z Fx Fy Fz
C1 -2.69 -1.87 -1.34 0.00 0.05 0.24
C2 -2.04 -0.72 -1.20 0.29 -0.01 -1.59
C3 -1.80 0.01 0.01 -2.65 -2.66 4.53
C4 -1.74 1.46 0.15 0.18 1.19 -0.60
C5 -0.53 0.63 0.45 0.98 0.37 -0.36
C6 0.60 0.61 -0.49 0.22 0.23 0.07
C7 1.87 0.42 -0.15 -0.03 0.00 -0.04
O8 2.20 0.22 1.19 -0.03 0.01 0.01
C9 3.47 -0.15 1.42 0.01 0.02 0.01
F10 3.78 -1.30 0.82 0.01 -0.02 -0.01
F11 3.62 -0.31 2.72 0.00 0.00 -0.01
F12 4.35 0.76 1.00 0.00 0.00 0.00
H13 -2.81 -2.33 -2.31 0.02 0.04 -0.01
H14 -3.13 -2.37 -0.49 0.00 0.01 0.01
H15 -1.62 -0.24 -2.08 -0.05 -0.16 -0.30
H16 -2.35 -0.51 0.93 1.12 1.04 -1.93
H17 -2.22 1.99 0.96 -0.14 -0.17 -0.03
H18 -1.75 1.99 -0.80 0.16 0.28 0.04
H19 -0.25 0.55 1.49 -0.11 -0.18 -0.04
H20 0.41 0.78 -1.54 -0.01 -0.01 0.01
H21 2.69 0.42 -0.84 0.02 -0.02 -0.01

CC[C@@H](O)[C@H](O)CCl:

Energy above the relaxed shape: 3.36 eV

atom x y z Fx Fy Fz
C1 -0.47 -0.71 2.53 5.03 1.24 7.34
C2 -0.80 -0.48 1.19 0.91 -4.16 -3.25
C3 0.28 0.13 0.37 1.28 -0.90 -1.97
O4 1.46 -0.73 0.22 -0.20 0.81 0.58
C5 -0.22 0.44 -1.04 0.45 0.18 -1.46
O6 -0.41 -0.85 -1.54 -1.52 -0.37 -6.47
C7 0.90 1.18 -1.91 -0.45 0.44 0.44
Cl8 0.37 1.34 -3.76 0.37 -0.23 2.20
H9 0.69 -1.25 2.61 -3.55 0.74 -0.21
H10 -1.23 -1.16 3.27 1.34 0.40 -1.63
H11 -0.06 0.33 3.13 -1.48 -2.35 -1.64
H12 -1.58 0.13 1.01 -3.44 2.01 -0.15
H13 -1.04 -1.54 0.76 0.21 1.95 0.16
H14 0.48 1.13 0.73 1.16 0.07 0.91
H15 1.33 -1.47 -0.43 -0.70 1.27 0.72
H16 -1.18 1.02 -1.03 0.92 -0.27 -0.02
H17 -0.59 -0.74 -2.75 0.84 -0.32 5.41
H18 1.85 0.58 -1.94 -1.22 0.83 0.07
H19 1.03 2.22 -1.47 0.04 -1.34 -1.04

C=C/C=C(/C(=O)CCl)[N+](=O)[O-]:

Energy above the relaxed shape: 1.73 eV

atom x y z Fx Fy Fz
C1 1.75 1.38 -2.57 -6.72 -4.30 -4.09
C2 0.67 0.66 -1.98 2.03 0.55 -5.62
C3 0.62 0.60 -0.65 1.57 1.03 7.94
C4 -0.24 -0.02 0.24 0.26 -0.09 -3.94
C5 -0.15 0.11 1.66 -1.80 -2.20 1.28
O6 0.49 0.95 2.19 1.63 1.97 0.72
C7 -0.90 -0.88 2.57 2.19 -1.39 0.19
Cl8 -0.50 -2.65 2.08 -0.36 1.31 0.16
N9 -1.34 -0.82 -0.39 -2.14 2.88 5.73
O10 -2.45 -0.68 0.18 0.78 0.34 -0.31
O11 -1.18 -1.53 -1.28 1.48 -2.95 -4.41
H12 2.45 1.84 -2.07 3.72 2.58 3.06
H13 1.77 1.42 -3.70 0.21 -0.01 1.57
H14 -0.04 0.02 -2.61 1.18 1.38 0.85
H15 1.46 1.19 0.06 -2.25 -1.40 -2.32
H16 -0.52 -0.82 3.60 -0.29 0.26 -0.75
H17 -1.94 -0.76 2.49 -1.49 0.02 -0.06

C=C[C@@H](OC#N)C(F)F:

Energy above the relaxed shape: 1.82 eV

atom x y z Fx Fy Fz
C1 -0.61 -0.74 -1.74 3.15 -6.24 1.21
C2 -0.59 0.11 -0.81 -1.69 5.58 2.70
C3 0.07 0.03 0.51 4.63 -4.56 -1.22
O4 1.33 0.85 0.55 -3.07 1.04 2.53
C5 2.18 0.71 -0.34 1.00 -1.11 -1.18
N6 3.01 0.42 -1.09 0.85 0.10 -0.99
C7 -0.68 0.33 1.74 0.99 -2.96 0.89
F8 -1.64 -0.68 1.72 0.33 0.64 0.87
F9 -1.28 1.42 1.40 -1.71 3.12 1.49
H10 -1.00 -0.78 -2.64 -2.42 1.21 -4.27
H11 -0.14 -1.77 -1.64 -0.13 1.32 0.54
H12 -1.14 1.07 -0.98 0.65 -0.84 0.18
H13 0.48 -1.08 0.61 -0.74 1.94 -0.06
H14 -0.05 0.25 2.79 -1.84 0.79 -2.72

N#CCCC(=O)SCc1cccs1:

Energy above the relaxed shape: 5.53 eV

atom x y z Fx Fy Fz
N1 -3.71 3.00 1.36 1.35 -8.12 -6.61
C2 -3.53 2.03 0.49 -1.75 10.96 8.34
C3 -3.17 1.37 -0.68 -1.89 -3.15 -2.25
C4 -2.63 0.02 -0.17 5.33 1.89 -4.55
C5 -1.09 0.39 0.21 -8.45 -9.93 4.91
O6 -0.46 1.21 -0.12 6.63 9.11 -4.53
S7 -0.63 -0.70 1.61 0.90 0.00 -0.85
C8 1.09 -0.08 1.64 1.95 -4.35 1.12
C9 2.18 -0.70 0.71 -1.64 1.49 -2.05
C10 2.64 -0.21 -0.58 -8.20 9.16 7.61
C11 3.23 -1.02 -1.33 4.21 -0.72 -6.96
C12 3.48 -2.18 -0.86 -2.52 -3.50 5.23
S13 2.52 -2.35 0.85 2.41 -0.23 -2.56
H14 -4.14 1.10 -1.18 0.74 0.49 0.14
H15 -2.56 1.90 -1.45 -0.12 -0.39 1.09
H16 -2.52 -0.80 -0.89 -0.29 0.45 -0.29
H17 -2.96 -0.39 0.67 -2.28 -1.17 3.69
H18 1.43 -0.39 2.66 -0.29 0.43 -0.41
H19 1.02 0.92 1.63 0.11 3.25 -0.38
H20 2.11 0.91 -0.79 2.03 -3.11 0.11
H21 3.67 -0.73 -2.29 -0.13 -0.02 0.12
H22 4.15 -2.89 -1.08 1.89 -2.53 -0.93

C=CC[C@@H](N)C(=O)NCS(C)(=O)=O:

Energy above the relaxed shape: 6.28 eV

atom x y z Fx Fy Fz
C1 -0.39 2.46 0.62 0.30 3.26 -0.71
C2 -0.13 1.48 1.44 -1.18 -0.98 2.49
C3 1.22 1.01 1.78 1.70 -0.11 -0.40
C4 1.36 -0.53 1.52 -0.47 -0.42 2.75
N5 0.34 -1.25 2.41 1.87 -0.26 1.52
C6 1.08 -0.88 0.08 -17.89 -8.53 26.13
O7 1.68 -0.52 -0.63 22.54 12.19 -26.48
N8 -0.09 -1.44 -0.11 -0.19 -0.41 3.66
C9 -0.41 -1.63 -1.32 -3.99 -7.32 -10.95
S10 -1.62 -0.57 -2.19 -3.34 -0.22 4.87
C11 -0.68 0.81 -2.48 -0.03 1.63 -0.87
O12 -2.13 -1.06 -3.43 0.49 -0.44 -0.06
O13 -2.64 -0.33 -1.04 3.03 -0.23 -3.53
H14 -1.37 2.94 0.54 0.24 -0.64 -0.17
H15 0.44 3.16 0.24 -0.94 -1.48 0.13
H16 -0.95 1.03 2.09 0.82 0.41 -1.38
H17 1.97 1.61 1.19 -0.60 -0.91 0.19
H18 1.53 1.25 2.83 -0.66 -0.48 -0.63
H19 2.41 -0.82 1.71 -0.46 0.04 0.15
H20 0.36 -0.83 3.40 0.04 -0.94 -1.98
H21 0.68 -2.26 2.51 -0.62 1.73 0.06
H22 -0.66 -1.64 0.63 -1.47 -0.32 1.84
H23 0.40 -2.02 -2.11 -1.07 1.65 1.79
H24 -1.11 -2.73 -1.55 1.46 2.78 1.05
H25 0.01 0.64 -3.27 1.00 -0.84 -0.36
H26 -0.19 1.14 -1.58 0.01 0.30 0.30
H27 -1.29 1.55 -2.97 -0.58 0.52 0.60

CC(C)(C)C(O)(O)CCCl:

Energy above the relaxed shape: 1.21 eV

atom x y z Fx Fy Fz
C1 -1.27 -1.90 0.04 2.46 -0.15 1.23
C2 -0.90 -0.37 -0.12 -1.11 -2.95 0.23
C3 -1.21 -0.05 -1.58 -1.68 -4.13 0.86
C4 -1.84 0.37 0.80 0.96 0.36 1.04
C5 0.60 -0.24 0.22 -0.12 3.69 0.42
O6 1.41 -0.86 -0.72 -0.12 -2.50 0.96
O7 0.82 -0.62 1.60 -5.12 -2.27 -3.23
C8 1.02 1.28 0.04 -0.03 -0.91 2.12
C9 2.52 1.54 0.07 -1.58 -0.89 -0.03
Cl10 3.27 1.30 1.66 0.10 0.04 -0.22
H11 -0.67 -2.57 -0.60 -0.43 0.36 -0.29
H12 -0.98 -2.24 1.05 0.14 0.33 0.04
H13 -2.28 -2.18 0.02 -1.39 0.23 -0.74
H14 -2.26 -0.42 -1.82 1.18 0.24 0.40
H15 -1.26 0.92 -1.74 0.22 4.57 -0.98
H16 -0.55 -0.57 -2.24 0.51 -0.08 -0.47
H17 -2.87 0.12 0.63 -0.43 -0.18 -0.32
H18 -1.71 1.43 0.67 -0.16 0.62 -0.08
H19 -1.63 0.17 1.87 0.01 -0.10 -0.50
H20 1.27 -1.81 -0.49 0.52 0.71 -0.72
H21 1.61 -0.28 1.82 4.90 2.03 1.51
H22 0.53 1.85 0.82 -0.18 0.21 0.35
H23 0.65 1.68 -0.87 -0.32 0.12 -1.22
H24 2.88 0.87 -0.66 1.21 -0.82 -0.35
H25 2.69 2.52 -0.27 0.48 1.46 -0.02

CN(C)/C=C\O[N+](=O)[O-]:

Energy above the relaxed shape: 1.05 eV

atom x y z Fx Fy Fz
C1 0.53 0.51 -1.25 4.05 0.05 1.26
N2 -0.53 -0.30 -0.82 0.59 -3.76 -6.75
C3 -0.45 -1.61 -1.55 0.21 -0.66 -0.75
C4 -1.02 -0.41 0.34 -2.55 -0.45 5.49
C5 -0.88 0.38 1.41 0.99 1.54 0.52
O6 -0.11 1.59 1.33 -0.94 -0.82 -0.14
N7 1.12 1.58 2.11 -2.71 -2.99 -0.23
O8 1.35 0.57 2.70 0.52 -0.47 0.44
O9 1.65 2.59 2.03 2.33 3.39 -0.04
H10 1.55 0.26 -0.67 -2.02 0.51 -0.98
H11 0.29 1.50 -1.04 -0.09 1.87 0.37
H12 0.83 0.45 -2.30 -0.81 -0.46 0.16
H13 -1.34 -2.26 -1.41 0.35 0.72 0.32
H14 -0.40 -1.47 -2.68 0.24 0.11 1.62
H15 0.44 -2.21 -1.18 -0.89 0.82 -0.61
H16 -1.73 -1.24 0.59 0.77 0.67 -0.83
H17 -1.41 0.23 2.33 -0.04 -0.07 0.14